# Bond strengths, calculated (isolated molecules, 298.15 K, some bonds left out, from a machine-learned potential, ±1.9 kJ/mol)

## CC(=O)C(=O)CC#N

bond: radicals formed; bond dissociation enthalpy (kJ/mol)
- C-C: [CH3] (methyl radical) + N#CCC(=O)[C]=O; 359
- C-C: C[C]=O (acetyl radical) + N#CC[C]=O; 313
- C-C: CC(=O)[C]=O + [CH2]C#N; 308
- C-C: [CH2]C(=O)C(C)=O + [C]#N; 460
- C-H: [CH2]C(=O)C(=O)CC#N + [H] (hydrogen atom); 398
- C-H: CC(=O)C(=O)[CH]C#N + [H] (hydrogen atom); 373

## CC(=O)C(=O)CF

- C-C: [CH3] (methyl radical) + O=[C]C(=O)CF; 352
- C-C: C[C]=O (acetyl radical) + O=[C]CF; 306
- C-C: CC(=O)[C]=O + [CH2]F; 340
- C-F: [CH2]C(=O)C(C)=O + [F] (fluorine atom); 422
- C-H: [CH2]C(=O)C(=O)CF + [H] (hydrogen atom); 398
- C-H: CC(=O)C(=O)[CH]F + [H] (hydrogen atom); 373

## CC(=O)C(=O)OC(F)(F)F

- C-C: [CH3] (methyl radical) + O=[C]C(=O)OC(F)(F)F; 366
- C-C: C[C]=O (acetyl radical) + O=[C]OC(F)(F)F; 328
- C-O: CC(=O)[C]=O + [O]C(F)(F)F; 412
- C-F: CC(=O)C(=O)O[C](F)F + [F] (fluorine atom); 532
- C-H: [CH2]C(=O)C(=O)OC(F)(F)F + [H] (hydrogen atom); 398